Computed vibrations (gas phase, harmonic)

**C=CCC[C@H](O)[C@H](O)[N+](=O)[O-], C6H11NO4**

Harmonic vibrations (cm^-1): 45, 58, 82, 103, 160, 168, 209, 286, 297, 328, 391, 426, 442, 465, 495, 559, 611, 656, 742, 788, 842, 868, 892, 932, 944, 992, 1021, 1047, 1083, 1123, 1156, 1170, 1219, 1244, 1287, 1319, 1322, 1333, 1356, 1367, 1398, 1411, 1441, 1462, 1463, 1499, 1507, 1611, 1694, 3035, 3045, 3079, 3090, 3099, 3136, 3144, 3156, 3236, 3730, 3768
Zero-point energy: 472 kJ/mol
Entropy at 298.15 K (vibrations below 60 cm^-1 counted as 60): 444.9 J/(mol K)
Rotational constants (GHz): 1.552, 0.772, 0.714

**C=CCC[C@H](O)[C@@H](O)[N+](=O)[O-], C6H11NO4**

Harmonic vibrations (cm^-1): 39, 48, 65, 84, 119, 141, 202, 265, 280, 307, 335, 416, 436, 446, 493, 557, 643, 703, 754, 775, 808, 897, 912, 938, 959, 971, 1020, 1036, 1073, 1114, 1143, 1178, 1229, 1264, 1298, 1310, 1311, 1326, 1348, 1373, 1393, 1406, 1436, 1460, 1462, 1483, 1502, 1614, 1696, 3026, 3036, 3046, 3081, 3102, 3140, 3148, 3152, 3237, 3740, 3782
Zero-point energy: 470 kJ/mol
Entropy at 298.15 K (vibrations below 60 cm^-1 counted as 60): 457.0 J/(mol K)
Rotational constants (GHz): 2.584, 0.461, 0.448

**C=C(C)[C@H]1O[C@H]1CF, C6H9FO**

Harmonic vibrations (cm^-1): 49, 70, 172, 186, 196, 288, 361, 404, 460, 536, 590, 730, 830, 849, 920, 934, 983, 1011, 1036, 1055, 1067, 1090, 1148, 1184, 1259, 1272, 1288, 1381, 1413, 1435, 1444, 1489, 1496, 1506, 1520, 1708, 3032, 3075, 3093, 3114, 3134, 3135, 3149, 3152, 3248
Zero-point energy: 368 kJ/mol
Entropy at 298.15 K (vibrations below 60 cm^-1 counted as 60): 381.3 J/(mol K)
Rotational constants (GHz): 2.684, 1.595, 1.281